Reaction thermochemistry (calculated, isolated molecules, 298.15 K, ±0.5 kcal/mol)

reaction	ΔH (kcal/mol)	Gibbs energy of reaction (kcal/mol)
CC(=O)CC=O + O (water) = CC(O)(O)CC=O	-8.3	4.3
CC(=O)CC=O + C (methane) = C=O (formaldehyde) + CCC(C)=O (2-butanone)	8.0	6.7
CC(=O)CC=O + OO (hydrogen peroxide) = CC(=O)CC(=O)O + O (water)	-88.8	-87.0
CC(=O)CC=O + ClCl (chlorine) = CC(=O)C(Cl)C=O + Cl (hydrogen chloride)	-25.5	-25.0
CC(=O)CC=O + C#N (hydrogen cyanide) = CC(=O)CC(O)C#N	-16.5	-4.7
CC(=O)CC=O + [H][H] (hydrogen) = CC(O)CC=O	-17.7	-7.8
CC(=O)CC=O + CN (methylamine) = CN=C(C)CC=O + O (water)	-1.6	-0.3
CC(=O)CC=O + CO (methanol) = COC(C)(O)CC=O	-11.7	2.2
COCCC(=O)Cl + ClCl (chlorine) = O=C(Cl)CCOCCl + Cl (hydrogen chloride)	-31.9	-31.1
COCCC(=O)Cl + C (methane) = CCCOC + O=CCl	10.4	8.5
COCCC(=O)Cl + C (methane) = CC(=O)Cl (acetyl chloride) + CCOC	1.8	-0.4
COCCC(=O)Cl + ClCl (chlorine) = COC(Cl)CC(=O)Cl + Cl (hydrogen chloride)	-33.5	-32.9
COCCC(=O)Cl + O (water) = COCCC(=O)O + Cl (hydrogen chloride)	-9.6	-8.9
CS(=O)CC(=O)S + ClCl (chlorine) = O=C(S)CS(=O)CCl + Cl (hydrogen chloride)	-23.7	-23.1
CS(=O)CC(=O)S + C (methane) = CC(=O)S + CS(C)=O (dimethyl sulfoxide)	1.7	-1.5
CS(=O)CC(=O)S + ClCl (chlorine) = CS(=O)C(Cl)C(=O)S + Cl (hydrogen chloride)	-24.3	-23.7
CS(=O)CC(=O)S + C (methane) = CCS(C)=O + O=CS	8.3	5.8
C#CC(C)(O)OC + ClCl (chlorine) = C#CC(O)(CCl)OC + Cl (hydrogen chloride)	-27.3	-26.7
C#CC(C)(O)OC + ClCl (chlorine) = C#CC(C)(O)OCCl + Cl (hydrogen chloride)	-30.4	-29.8
C#CC(C)(O)OC + [H][H] (hydrogen) = C=CC(C)(O)OC	-44.2	-35.2
C#CC(C)(O)OC + C (methane) = C#CC (propyne) + COC(C)O	0.2	-1.2
C#CC(C)(O)OC = C#CC(=C)OC + O (water)	12.8	1.8